**Computed electron affinities of radicals (isolated molecules, 298.15 K, from a machine-learned potential, ±2 kJ/mol)**

radical: anion, electron affinity (kJ/mol)
[CH2]C(=O)OCC(=O)c1cccc([N+](=O)[O-])c1: [CH2-]C(=O)OCC(=O)c1cccc([N+](=O)[O-])c1, 240
CC(=O)O[CH]C(=O)c1cccc([N+](=O)[O-])c1: CC(=O)O[CH-]C(=O)c1cccc([N+](=O)[O-])c1, 254
[C]#Cc1c[nH]c(C(C)C)n1: [C-]#Cc1c[nH]c(C(C)C)n1, 267
C#CC1=C[N]C(C(C)C)=N1: C#Cc1c[n-]c(C(C)C)n1, 269